Isomers (computed, gas phase, 298.15 K)

**C13H18ClF3N2O3 (±1.3 kJ/mol)**

isomer,enthalpy above the lowest of these (kJ/mol)
CC(C)C[C@@](CC(F)(F)F)(O[C@H](C)/C=N\O)c1cnoc1Cl,8
CC(C)C[C@@](CC(F)(F)F)(O[C@H](C)/C=N/O)c1cnoc1Cl,12
CC(C)C[C@@](CC(F)(F)F)(O[C@@H](C)/C=N\O)c1cnoc1Cl,10
CC(C)C[C@@](CC(F)(F)F)(O[C@@H](C)/C=N/O)c1cnoc1Cl,0

**C11H23BO3S (±1.1 kJ/mol)**

isomer,enthalpy above the lowest of these (kJ/mol)
CS[C@@]1(B(O)O)C[C@H](C(C)(C)C)CCCO1,11
CS[C@@]1(B(O)O)C[C@@H](C(C)(C)C)CCCO1,0

**C14H14N2 (±1.1 kJ/mol)**

isomer,enthalpy above the lowest of these (kJ/mol)
Cc1ccc(/C=N/Cc2ccncc2)cc1,0
Cc1ccc(/C=N\Cc2ccncc2)cc1,22

**C12H16N5O3P (±1.3 kJ/mol)**

isomer,enthalpy above the lowest of these (kJ/mol)
CP(C)[C@@H](Nc1ccncn1)O[C@H]1COc2nonc2C1,0
CP(C)[C@@H](Nc1ccncn1)O[C@@H]1COc2nonc2C1,0

**C6H9N3SSi (±2 kJ/mol)**

isomer,enthalpy above the lowest of these (kJ/mol)
C[Si](C)(C)C#Cc1nnsn1,119
C[Si](C)(C)c1snnc1C#N,0

**C10H11F3N2O (±1.1 kJ/mol)**

isomer,enthalpy above the lowest of these (kJ/mol)
CN(/C=C\c1ccncc1)COC(F)(F)F,20
CN(/C=C/c1ccncc1)COC(F)(F)F,0

**C15H14N4O (±1.3 kJ/mol)**

isomer,enthalpy above the lowest of these (kJ/mol)
C[C@@](/C=N\c1ccccc1)(c1ccc[nH]1)c1nnco1,16
C[C@@](/C=N/c1ccccc1)(c1ccc[nH]1)c1nnco1,0

**C8H12O3 (±0.9 kJ/mol)**

isomer,enthalpy above the lowest of these (kJ/mol)
C=C[C@@H]1C(=O)OC[C@H]1CCO,0
C=C[C@@H]1C(=O)OC[C@@H]1CCO,8